Isomers, computed (gas phase, 298.15 K):

C12H12F2O2 (±0.011 eV)

isomer: ΔH relative to the lowest isomer listed (eV)
C=CO[C@H](/C=C/C(F)F)Oc1ccccc1: 0.000
C=CO[C@H](/C=C\C(F)F)Oc1ccccc1: 0.091

C11H13N5O2 (±0.03 eV)

NNc1cc(NCNC(=O)c2ccccc2)on1: 1.492
Cc1nc2c([nH]1)C[C@H](C(=O)Oc1cn[nH]n1)CC2: 0.000

C6H10OS (±0.008 eV)

CC(=O)C[C@H]1C[C@H]1S: 0.000
CC(=O)C[C@H]1C[C@@H]1S: 0.021

C13H16 (±0.01 eV)

C=C[C@H]1CC[C@H](c2ccccc2)C1: 0.003
C=C[C@H]1CC[C@@H](c2ccccc2)C1: 0.000

C5H9NO5 (±0.02 eV)

COC[C@H](OC(C)=O)[N+](=O)[O-]: 3.888
COC(=O)C[C@](N)(O)C(=O)O: 0.000
COC(=O)C[C@H](C)O[N+](=O)[O-]: 4.456
CC(=O)OC[C@H](C)O[N+](=O)[O-]: 4.343
CC(=O)O[C@H](CCO)[N+](=O)[O-]: 3.346

C18H24N2S (±0.013 eV)

C[C@H]1Cc2[nH]cnc2C[C@H](C#C[C@H]2C[C@@H]3CCCC[C@@H]32)S1: 0.000
C[C@H]1Cc2[nH]cnc2C[C@H](C#C[C@@H]2C[C@H]3CCCC[C@@H]32)S1: 0.269
C[C@H]1Cc2[nH]cnc2C[C@H](C#C[C@H]2C[C@H]3CCCC[C@H]32)S1: 0.012
C[C@H]1Cc2[nH]cnc2C[C@H](C#C[C@@H]2C[C@@H]3CCCC[C@@H]32)S1: 0.077

C7H11NO2 (±0.02 eV)

C=C(C)C(=O)C(=O)N(C)C: 0.428
CC/N=C/C=C\CC(=O)O: 0.159
C=CCC(=O)N(C)CC=O: 0.683
CC(=O)OCC=C=CCN: 1.280
CC(C)(C)C#CC[N+](=O)[O-]: 4.003
CCC[C@](O)(C#N)[C@@H]1CO1: 1.346
C=C(C)CC(=O)O/N=C/C: 1.673
C=CCC(=O)CNC(C)=O: 0.000

C7H12N6O3S (±0.012 eV)

NN[C@H](O)[C@H]1CSC[C@@H]1OC(=O)n1cnnn1: 0.011
NN[C@H](O)[C@@H]1CSC[C@@H]1OC(=O)n1cnnn1: 0.000
NN[C@H](O)[C@H]1CSC[C@H]1OC(=O)n1cnnn1: 0.082
NN[C@H](O)[C@@H]1CSC[C@H]1OC(=O)n1cnnn1: 0.021